Isomers (computed, isolated molecules, 298.15 K, ±0.3 kcal/mol):

**C12H14O2S**

isomer: relative enthalpy (kcal/mol)
C=CO[C@H](/C=C/Oc1ccccc1)SC: 0.1
C=CO[C@H](/C=C\Oc1ccccc1)SC: 0.0

**C7H7F4N5O**

C[C@H]1OC[C@@]1(F)/N=N/c1[nH]nnc1C(F)(F)F: 1.3
C[C@H]1OC[C@]1(F)/N=N/c1[nH]nnc1C(F)(F)F: 0.0